Calculated enthalpies of homolysis of CNC(COc1cnno1)C(=O)Oc1nnc(Br)[nH]1 (isolated molecules, 298.15 K, some bonds left out, ±0.7 kcal/mol)

bond	radicals formed	enthalpy of homolysis (kcal/mol)
C-H	CNC(COc1[c]nno1)C(=O)Oc1nnc(Br)[nH]1 + hydrogen atom, [H]	122.3
C-H	CNC([CH]Oc1cnno1)C(=O)Oc1nnc(Br)[nH]1 + hydrogen atom, [H]	100.3
N-H	C[N]C(COc1cnno1)C(=O)Oc1nnc(Br)[nH]1 + hydrogen atom, [H]	98.6
N-H	CNC(COc1cnno1)C(=O)OC1=NN=C(Br)[N]1 + hydrogen atom, [H]	96.5
C-H	[CH2]NC(COc1cnno1)C(=O)Oc1nnc(Br)[nH]1 + hydrogen atom, [H]	94.3
C-C	CN[CH]COc1cnno1 + O=[C]Oc1nnc(Br)[nH]1	85.5
C-N	methyl radical, [CH3] + [NH]C(COc1cnno1)C(=O)Oc1nnc(Br)[nH]1	84.6
C-Br	CNC(COc1cnno1)C(=O)Oc1nn[c][nH]1 + bromine atom, [Br]	84.4
C-N	C[NH] + O=C([CH]COc1cnno1)Oc1nnc(Br)[nH]1	79.1
C-H	CN[C](COc1cnno1)C(=O)Oc1nnc(Br)[nH]1 + hydrogen atom, [H]	76.6
C-O	CNC([C]=O)COc1cnno1 + [O]c1nnc(Br)[nH]1	68.1
C-C	CN[CH]C(=O)Oc1nnc(Br)[nH]1 + [CH2]Oc1cnno1	65.4
C-O	[CH2]C(NC)C(=O)Oc1nnc(Br)[nH]1 + [O]c1cnno1	60.8